**Calculated reaction energies (isolated molecules, 298.15 K, ±3 kJ/mol)**

| reaction | type | heat of reaction (kJ/mol) | Gibbs energy of reaction (kJ/mol) |
| --- | --- | --- | --- |
| CS(=O)(=O)c1nc(CN)c[nH]1 + chlorine (ClCl) = NCc1c[nH]c(S(=O)(=O)CCl)n1 + hydrogen chloride (Cl) | chlorination of a saturated carbon | -96.2 | -93.6 |
| CS(=O)(=O)c1nc(CN)c[nH]1 + methane (C) = methylamine (CN) + Cc1c[nH]c(S(C)(=O)=O)n1 | exchange of groups with methane | 17.3 | 8.3 |
| CS(=O)(=O)c1nc(CN)c[nH]1 + chlorine (ClCl) = CS(=O)(=O)c1nc(C(N)Cl)c[nH]1 + hydrogen chloride (Cl) | chlorination of a saturated carbon | -142.0 | -138.3 |
| CS(=O)(=O)c1nc(CN)c[nH]1 + nitric acid (O[N+](=O)[O-]) = CS(=O)(=O)c1nc(CN)c([N+](=O)[O-])[nH]1 + water (O) | nitration of the aromatic ring with nitric acid | -107.9 | -100.7 |
| CS(=O)(=O)c1nc(CN)c[nH]1 + chlorine (ClCl) = CS(=O)(=O)c1nc(CN)c(Cl)[nH]1 + hydrogen chloride (Cl) | chlorination of the aromatic ring | -106.9 | -105.2 |